Isomers (calculated, gas phase, 298.15 K)

C13H21NS (±1 kJ/mol):

isomer: enthalpy above the lowest of these (kJ/mol)
- N#C[C@H]1CCC[C@@H](C[C@@H]2CCCCS2)C1: 0
- N#C[C@H]1CCC[C@@H](C[C@H]2CCCCS2)C1: 13
- N#C[C@H]1CCC[C@H](C[C@@H]2CCCCS2)C1: 19

C7H10O3 (±0.8 kJ/mol):

- C[C@H](C=O)/C=C/CC(=O)O: 0
- C[C@H](C=O)/C=C\CC(=O)O: 5

C6H11NO4S2 (±1 kJ/mol):

- CS(=O)(=O)[C@H]1CS[C@H](C[N+](=O)[O-])C1: 0
- CS(=O)(=O)[C@H]1CS[C@@H](C[N+](=O)[O-])C1: 3

C7H8O4S (±0.9 kJ/mol):

- C#C[C@H]1C[C@H](S(C)(=O)=O)C(=O)O1: 0
- C#C[C@H]1C[C@@H](S(C)(=O)=O)C(=O)O1: 7

C5H11NO2S (±1.7 kJ/mol):

- CCCOC(=O)NCS: 0
- CCOC(=O)NCSC: 5

C5H13BO3 (±1.7 kJ/mol):

- CC(C)(C)COB(O)O: 0
- COCCCCB(O)O: 170

C8H12O5 (±1 kJ/mol):

- O=C(O)CCC(=O)/C=C(\O)CCO: 0
- O=C(O)CCC(=O)/C=C(/O)CCO: 33

C14H14F2N4O2S (±1.4 kJ/mol):

- N#C/C(=C\[C@H]1CO1)C(F)(F)[C@@H]1CNC[C@H]1CC(=O)c1cnsn1: 0
- N#C/C(=C/[C@H]1CO1)C(F)(F)[C@H]1CNC[C@@H]1CC(=O)c1cnsn1: 5
- N#C/C(=C\[C@H]1CO1)C(F)(F)[C@H]1CNC[C@H]1CC(=O)c1cnsn1: 12
- N#C/C(=C/[C@H]1CO1)C(F)(F)[C@H]1CNC[C@H]1CC(=O)c1cnsn1: 24